One bond to hydrogen stretched or pressed: computed positions (Å) and forces (eV/Å, ±0.009); atoms in the order of the SMILES, hydrogens last

molecule                         bond    relaxed length (Å)  length (Å)  force on H, away from its neighbour (eV/Å)  energy above the relaxed shape (eV)
CC(=O)N[C@@](O)(C#N)CS(C)(=O)=O  C1–H15  1.087               1.304       -4.015                                      0.532
O[C@@H](CCl)CCCl                 C6–H15  1.085               1.194       -2.684                                      0.162
CCN(C)C(=O)Cc1cccs1              C4–H19  1.091               1.418       -4.304                                      0.960
O=C(O)C[C@@H](F)COc1ccccc1       C4–H17  1.092               0.960       6.377                                       0.368

CC(=O)N[C@@](O)(C#N)CS(C)(=O)=O

atom x y z Fx Fy Fz
C1 -2.943 1.148 -1.069 1.575 2.986 0.634
C2 -2.080 -0.035 -0.746 0.283 0.182 0.047
O3 -2.528 -1.143 -0.495 -0.107 0.009 -0.011
N4 -0.731 0.181 -0.790 -0.011 -0.001 0.005
C5 0.145 -0.911 -0.437 0.007 0.008 -0.011
O6 -0.163 -1.485 0.802 -0.012 -0.007 0.005
C7 0.068 -1.947 -1.505 0.010 0.008 0.016
N8 0.094 -2.751 -2.336 -0.004 -0.018 -0.021
C9 1.603 -0.452 -0.391 0.026 -0.019 -0.021
S10 2.005 0.917 0.684 -0.037 0.008 0.019
C11 1.744 0.347 2.328 0.033 -0.029 -0.019
O12 1.063 1.974 0.414 0.006 -0.004 0.000
O13 3.402 1.154 0.501 0.023 0.005 -0.004
H14 -3.860 1.084 -0.492 0.067 0.162 0.057
H15 -2.337 2.279 -0.836 -1.876 -3.476 -0.718
H16 -3.198 1.105 -2.127 0.089 0.172 0.000
H17 -0.370 1.115 -0.645 -0.024 -0.021 -0.010
H18 -1.091 -1.763 0.724 0.008 0.001 0.011
H19 2.231 -1.292 -0.103 -0.014 0.016 -0.001
H20 1.923 -0.096 -1.371 -0.013 -0.007 0.015
H21 0.699 0.090 2.457 -0.008 0.001 0.004
H22 2.038 1.178 2.964 -0.005 0.007 0.005
H23 2.386 -0.513 2.504 -0.017 0.020 0.002

O[C@@H](CCl)CCCl

atom x y z Fx Fy Fz
O1 -1.237 0.521 0.903 0.028 -0.006 -0.003
C2 -0.544 -0.131 -0.144 -0.018 0.000 0.017
C3 -1.031 0.337 -1.499 -0.024 -0.012 -0.003
Cl4 -2.768 -0.044 -1.695 0.014 0.004 0.005
C5 0.925 0.206 0.028 0.118 0.029 -0.018
C6 1.490 -0.298 1.339 2.335 0.719 0.310
Cl7 1.540 -2.087 1.378 0.016 0.051 0.005
H8 -2.172 0.323 0.802 -0.023 0.000 -0.001
H9 -0.682 -1.214 -0.075 -0.004 -0.011 0.001
H10 -0.505 -0.169 -2.304 0.009 0.003 -0.005
H11 -0.933 1.414 -1.599 0.006 0.009 0.004
H12 1.500 -0.207 -0.803 -0.014 0.011 0.015
H13 1.033 1.294 0.010 -0.002 -0.022 0.004
H14 0.874 0.017 2.175 0.102 0.021 0.015
H15 2.614 0.073 1.498 -2.540 -0.795 -0.347

CCN(C)C(=O)Cc1cccs1

atom x y z Fx Fy Fz
C1 -1.737 -0.130 -1.051 0.001 0.037 0.004
C2 -1.551 0.873 0.080 -0.041 -0.065 -0.065
N3 -0.350 1.680 -0.064 -0.061 0.311 -0.545
C4 -0.326 2.619 -1.172 1.089 -1.806 -2.590
C5 0.831 1.439 0.564 0.224 0.003 0.052
O6 1.860 2.022 0.251 -0.079 -0.043 0.025
C7 0.859 0.402 1.678 0.022 -0.020 -0.030
C8 0.903 -0.986 1.104 -0.001 0.015 -0.001
C9 1.680 -1.438 0.073 -0.003 0.017 0.002
C10 1.448 -2.807 -0.234 -0.003 -0.009 -0.009
C11 0.497 -3.370 0.569 -0.001 0.007 0.012
S12 -0.111 -2.237 1.700 -0.007 -0.020 -0.003
H13 -1.794 0.374 -2.015 0.006 -0.008 0.015
H14 -0.910 -0.837 -1.075 0.011 -0.011 -0.005
H15 -2.663 -0.685 -0.906 -0.012 -0.011 0.017
H16 -2.403 1.555 0.118 -0.002 0.006 0.002
H17 -1.519 0.351 1.031 0.003 0.005 0.017
H18 -1.333 3.002 -1.322 0.057 -0.178 -0.260
H19 0.121 2.008 -2.371 -1.355 1.926 3.603
H20 0.349 3.435 -0.935 0.162 -0.173 -0.265
H21 0.012 0.510 2.353 -0.020 0.007 0.019
H22 1.765 0.606 2.243 0.005 0.009 0.004
H23 2.382 -0.802 -0.447 0.004 -0.002 -0.001
H24 1.962 -3.348 -1.013 0.002 0.000 0.001
H25 0.133 -4.383 0.564 -0.001 0.002 -0.002

O=C(O)C[C@@H](F)COc1ccccc1

atom x y z Fx Fy Fz
O1 2.564 -3.355 -1.775 0.019 0.018 -0.005
C2 2.985 -2.568 -0.971 -0.034 -0.104 0.074
O3 4.294 -2.443 -0.682 0.014 -0.003 -0.022
C4 2.149 -1.583 -0.197 0.218 -5.118 3.204
C5 0.744 -2.085 0.014 0.001 -0.097 0.078
F6 0.778 -3.135 0.924 -0.023 -0.019 0.001
C7 -0.172 -1.035 0.604 0.028 0.028 0.006
O8 -0.285 -0.009 -0.361 0.012 -0.025 0.024
C9 -1.085 1.053 -0.051 0.017 0.007 -0.014
C10 -1.788 1.176 1.142 -0.008 0.005 -0.007
C11 -2.576 2.308 1.353 -0.008 0.029 -0.009
C12 -2.663 3.305 0.393 0.011 -0.040 0.006
C13 -1.952 3.167 -0.799 -0.015 0.027 0.004
C14 -1.166 2.049 -1.024 -0.011 -0.006 0.035
H15 4.757 -3.078 -1.243 0.003 0.005 0.006
H16 2.622 -1.360 0.758 -0.010 -0.087 0.035
H17 2.116 -0.770 -0.706 -0.213 5.411 -3.368
H18 0.333 -2.470 -0.918 0.003 0.000 -0.004
H19 0.252 -0.649 1.537 -0.010 -0.008 -0.016
H20 -1.143 -1.484 0.818 -0.017 -0.008 -0.004
H21 -1.738 0.414 1.904 0.004 -0.004 0.002
H22 -3.123 2.401 2.281 0.006 -0.002 -0.007
H23 -3.276 4.177 0.565 -0.003 0.006 0.003
H24 -2.012 3.936 -1.556 0.004 -0.010 0.002
H25 -0.610 1.926 -1.941 0.012 -0.006 -0.023